# Electron affinities of radicals (computed, gas phase, 298.15 K, from a machine-learned potential, ±1.9 kJ/mol)

{"radical": "O=C1[CH]C(S)CN1Br", "anion": "O=C1[CH-]C(S)CN1Br", "electron_affinity_kj_per_mol": 230.5}
{"radical": "O=C1CC([S])CN1Br", "anion": "O=C1CC([S-])CN1Br", "electron_affinity_kj_per_mol": 271.1}